## Tautomers (computed, isolated molecules, 298.15 K, ±2 kJ/mol)

tautomer A,tautomer B,ΔH (A to B) (kJ/mol),ΔG (A to B) (kJ/mol)
CC(=O)OCC(=O)COC(F)(F)F,C=C(O)OCC(=O)COC(F)(F)F,113,117
CC(=O)OCC(=O)COC(F)(F)F,CC(=O)OC=C(O)COC(F)(F)F,37,37
CC(=O)OCC(=O)COC(F)(F)F,C=C(O)OC=C(O)COC(F)(F)F,143,145
CC(=O)OCC(=O)COC(F)(F)F,C=C(O)OCC(O)=COC(F)(F)F,146,148
CC(=O)OCC(=O)COS(C)(=O)=O,C=C(O)OCC(O)=COS(C)(=O)=O,143,144
CC(=O)OCC(=O)COS(C)(=O)=O,CC(=O)OCC(O)=COS(C)(=O)=O,31,31
CC(=O)OCC(=O)COS(C)(=O)=O,C=C(O)OCC(=O)COS(C)(=O)=O,109,109
CC(=O)OCC(=O)COS(C)(=O)=O,C=C(O)OC=C(O)COS(C)(=O)=O,144,142
CC(=O)OCC(=O)C[N+](=O)[O-],C=C(O)OCC(O)=C[N+](=O)[O-],113,115
CC(=O)OCC(=O)C[N+](=O)[O-],CC(=O)OC=C(O)C[N+](=O)[O-],33,30
CC(=O)OCC(=O)C[N+](=O)[O-],C=C(O)OCC(=O)C=[N+]([O-])O,149,153
CC(=O)OCC(=O)C[N+](=O)[O-],CC(=O)OCC(O)=C=[N+]([O-])O,189,186
CC(=O)OCC(=O)Cc1ccc(Cl)cc1,C=C(O)OCC(O)=Cc1ccc(Cl)cc1,138,141
CC(=O)OCC(=O)Cc1ccc(Cl)cc1,CC(=O)OC=C(O)Cc1ccc(Cl)cc1,37,35
CC(=O)OCC(=O)Cc1ccc(Cl)cc1,C=C(O)OC=C(O)Cc1ccc(Cl)cc1,145,146
CC(=O)OCC(=O)Cc1ccc(Cl)cc1,CC(=O)OCC(O)=Cc1ccc(Cl)cc1,17,19